Enthalpies of isomers (computed, isolated molecules, 298.15 K)

**C12H18O2 (±3 kJ/mol)**

isomer,ΔH relative to the lowest isomer listed (kJ/mol)
CC(C)CC(O)(O)Cc1ccccc1,0.0
COCOc1cccc(C(C)(C)C)c1,94.3
COc1ccc(CCCCCO)cc1,98.1
CCCOCOCc1ccc(C)cc1,100.8
COC(=O)[C@@H]1C=CCC[C@H]1C1CCC1,125.9
O=C1OC[C@@H](C2CCC2)[C@@H]1C1CCC1,159.3
CC#CCC(=O)O[C@@H](C)CC1CCC1,233.3
C=CC/C=C/CO[C@@H](C=C)CC(C)=O,263.5

**C4H6F2N2O2 (±0.8 kJ/mol)**

isomer,ΔH relative to the lowest isomer listed (kJ/mol)
C/N=C(\CC(F)F)[N+](=O)[O-],0.0
C/N=C(/CC(F)F)[N+](=O)[O-],0.2

**C9H11F3N2O3 (±3 kJ/mol)**

isomer,ΔH relative to the lowest isomer listed (kJ/mol)
COC(=O)[C@@H](CCO)c1cc(C(F)(F)F)[nH]n1,0.0
CC(=O)C[C@@H](OCn1cccn1)OC(F)(F)F,34.0